Reaction enthalpies from bond strengths, computed (gas phase, 298.15 K, bond dissociation enthalpies in kJ/mol, machine-learned potential, ±2 kJ/mol)

Nc1ccc(C(=O)O)o1 + Br (hydrogen bromide) -> O=C(O)Br + Nc1ccco1 (2-aminofuran): ΔH 57.2 kJ/mol
  broken: C-C in Nc1ccc(C(=O)O)o1 484.6, Br-H in Br (hydrogen bromide) 364.7
  formed: C-Br in O=C(O)Br 287.7, C-H in Nc1ccco1 (2-aminofuran) 504.4

O=C(c1ccc([N+](=O)[O-])cc1)C1CC1 + Br (hydrogen bromide) -> BrC1CC1 (bromocyclopropane) + O=Cc1ccc([N+](=O)[O-])cc1: ΔH 62.0 kJ/mol
  broken: C-C in O=C(c1ccc([N+](=O)[O-])cc1)C1CC1 404.2, Br-H in Br (hydrogen bromide) 364.7
  formed: C-Br in BrC1CC1 (bromocyclopropane) 324.3, C-H in O=Cc1ccc([N+](=O)[O-])cc1 382.6

COC(=O)CN=C(CP(C)C)OC + S (hydrogen sulfide) -> COC(=O)CS + COC(=N)CP(C)C: ΔH -2.6 kJ/mol
  broken: C-N in COC(=O)CN=C(CP(C)C)OC 316.5, S-H in S (hydrogen sulfide) 380.5
  formed: C-S in COC(=O)CS 288.7, N-H in COC(=N)CP(C)C 410.9

[SiH3]COCOCC1CC1 + CCl (chloromethane) -> COCOC[SiH3] + ClCC1CC1 (chloromethylcyclopropane): ΔH 1.3 kJ/mol
  broken: O-C in [SiH3]COCOCC1CC1 344.2, C-Cl in CCl (chloromethane) 349.7
  formed: O-C in COCOC[SiH3] 348.5, C-Cl in ClCC1CC1 (chloromethylcyclopropane) 344.1